# Computed reaction energies (isolated molecules, 298.15 K, from a machine-learned potential, ±3 kJ/mol)

reaction	type	heat of reaction (kJ/mol)
CC(=O)Cc1cccc(C(N)=O)c1 + hydroxylamine (NO) -> CC(Cc1cccc(C(N)=O)c1)=NO + water (O)	oxime formation	-47
CC(=O)Cc1cccc(OC(F)(F)F)c1 + methylamine (CN) -> CN=C(C)Cc1cccc(OC(F)(F)F)c1 + water (O)	imine formation with methylamine	-5
CC(=O)Cc1cccc(S)c1 + methane (C) -> ethane (CC) + O=CCc1cccc(S)c1	exchange of groups with methane	43
CC(=O)Nc1cccc(-c2ccccc2)c1 + chlorine (ClCl) -> CC(=O)Nc1cccc(-c2ccccc2)c1Cl + hydrogen chloride (Cl)	chlorination of the aromatic ring	-119
CC(=O)Nc1cccc(C)c1 + chlorine (ClCl) -> CC(=O)Nc1cccc(CCl)c1 + hydrogen chloride (Cl)	chlorination of a saturated carbon	-114
CC(=O)Nc1cccc(C=O)c1 + methylamine (CN) -> CN=Cc1cccc(NC(C)=O)c1 + water (O)	imine formation with methylamine	-22